**Proton affinities, computed (gas phase, 298.15 K, ±0.02 eV)**

**CP(C)C=C[N+](=O)[O-]**

ion formed: atom; proton affinity (eV)
C[PH+](C)C=C[N+](=O)[O-]: P; 9.478

**O=C(NC(F)Br)c1ccccc1**

[OH+]=C(NC(F)Br)c1ccccc1: O; 8.875

**CCCC(O)CC1CC1**

CCCC([OH2+])CC1CC1: O; 8.657